Bond strengths (computed, isolated molecules, 298.15 K, some bonds left out, ±0.6 kcal/mol):

CCN(C)c1nc(S(=O)(=O)N[Si](C)(C)C)ns1

{"bond": "C-C", "radicals_formed": "[CH3] + [CH2]N(C)c1nc(S(=O)(=O)N[Si](C)(C)C)ns1", "bond_dissociation_enthalpy_kcal_per_mol": 82.3}
{"bond": "C-N", "radicals_formed": "[CH2]C + C[N]c1nc(S(=O)(=O)N[Si](C)(C)C)ns1", "bond_dissociation_enthalpy_kcal_per_mol": 78.8}
{"bond": "C-N", "radicals_formed": "CC[N]c1nc(S(=O)(=O)N[Si](C)(C)C)ns1 + [CH3]", "bond_dissociation_enthalpy_kcal_per_mol": 78.3}
{"bond": "C-N", "radicals_formed": "CC[N]C + C[Si](C)(C)NS(=O)(=O)c1n[c]sn1", "bond_dissociation_enthalpy_kcal_per_mol": 106.2}
{"bond": "C-S", "radicals_formed": "CCN(C)c1n[c]ns1 + C[Si](C)(C)N[S](=O)=O", "bond_dissociation_enthalpy_kcal_per_mol": 80.9}
{"bond": "N-S", "radicals_formed": "CCN(C)c1nc([S](=O)=O)ns1 + C[Si](C)(C)[NH]", "bond_dissociation_enthalpy_kcal_per_mol": 89.5}
{"bond": "N-Si", "radicals_formed": "CCN(C)c1nc(S([NH])(=O)=O)ns1 + C[Si](C)C", "bond_dissociation_enthalpy_kcal_per_mol": 116.4}
{"bond": "C-Si", "radicals_formed": "CCN(C)c1nc(S(=O)(=O)N[Si](C)C)ns1 + [CH3]", "bond_dissociation_enthalpy_kcal_per_mol": 95.1}
{"bond": "C-H", "radicals_formed": "[CH2]CN(C)c1nc(S(=O)(=O)N[Si](C)(C)C)ns1 + [H]", "bond_dissociation_enthalpy_kcal_per_mol": 102.5}
{"bond": "C-H", "radicals_formed": "C[CH]N(C)c1nc(S(=O)(=O)N[Si](C)(C)C)ns1 + [H]", "bond_dissociation_enthalpy_kcal_per_mol": 92.5}
{"bond": "C-H", "radicals_formed": "[CH2]N(CC)c1nc(S(=O)(=O)N[Si](C)(C)C)ns1 + [H]", "bond_dissociation_enthalpy_kcal_per_mol": 92.4}
{"bond": "N-H", "radicals_formed": "CCN(C)c1nc(S(=O)(=O)[N][Si](C)(C)C)ns1 + [H]", "bond_dissociation_enthalpy_kcal_per_mol": 109.3}
{"bond": "C-H", "radicals_formed": "[CH2][Si](C)(C)NS(=O)(=O)c1nsc(N(C)CC)n1 + [H]", "bond_dissociation_enthalpy_kcal_per_mol": 101.7}

CCN(C)c1nnoc1C=Nc1cnns1

{"bond": "C-C", "radicals_formed": "[CH3] + [CH2]N(C)c1nnoc1C=Nc1cnns1", "bond_dissociation_enthalpy_kcal_per_mol": 80.5}
{"bond": "C-N", "radicals_formed": "[CH2]C + C[N]c1nnoc1C=Nc1cnns1", "bond_dissociation_enthalpy_kcal_per_mol": 69.9}
{"bond": "C-N", "radicals_formed": "CC[N]c1nnoc1C=Nc1cnns1 + [CH3]", "bond_dissociation_enthalpy_kcal_per_mol": 69.1}
{"bond": "C-N", "radicals_formed": "CC[N]C + [c]1nnoc1C=Nc1cnns1", "bond_dissociation_enthalpy_kcal_per_mol": 107.3}
{"bond": "C-N", "radicals_formed": "CCN(C)c1nnoc1C=[N] + [c]1cnns1", "bond_dissociation_enthalpy_kcal_per_mol": 97.4}
{"bond": "C-H", "radicals_formed": "[CH2]CN(C)c1nnoc1C=Nc1cnns1 + [H]", "bond_dissociation_enthalpy_kcal_per_mol": 101.9}
{"bond": "C-H", "radicals_formed": "C[CH]N(C)c1nnoc1C=Nc1cnns1 + [H]", "bond_dissociation_enthalpy_kcal_per_mol": 90.6}
{"bond": "C-H", "radicals_formed": "[CH2]N(CC)c1nnoc1C=Nc1cnns1 + [H]", "bond_dissociation_enthalpy_kcal_per_mol": 90.1}
{"bond": "C-H", "radicals_formed": "CCN(C)c1nnoc1[C]=Nc1cnns1 + [H]", "bond_dissociation_enthalpy_kcal_per_mol": 99.3}
{"bond": "C-H", "radicals_formed": "CCN(C)c1nnoc1C=Nc1[c]nns1 + [H]", "bond_dissociation_enthalpy_kcal_per_mol": 117.2}